# Geometry, calculated (gas phase, Å, at the energy minimum)

18
C9H8S
S -0.1175 -2.0176 -1.5276
C -0.0249 3.5878 1.5559
C 0.1887 -3.5144 -0.7513
H 0.1404 3.9763 2.5296
C -0.0250 0.3100 0.0233
C -0.3173 1.1261 -0.9938
H 0.6640 -4.1685 1.2475
H 0.1604 -4.4301 -1.3166
C -0.4421 2.6211 -0.8920
H 0.5680 -1.6377 1.9795
H 0.1392 0.7331 1.0077
C 0.4469 -3.3507 0.5786
C 0.0986 -1.1348 -0.0610
H -1.4368 2.9228 -1.2292
H 0.2614 3.0889 -1.5851
C 0.3948 -1.9874 0.9727
H -0.4849 0.7184 -1.9849
C -0.2141 3.1567 0.4469

Structure: C#CC/C=C/c1cccs1

18
C7H9NO
H 1.2823 -1.2106 -1.1036
H -3.9925 2.4379 -0.9280
C 2.7489 -1.4444 1.1551
H 4.9827 -1.8097 1.2735
C 1.3157 -1.1872 1.0416
C -0.5124 -0.3058 -0.4163
C -2.5589 1.0187 -0.6518
H -0.4751 1.7900 -0.6224
O -3.3173 0.0696 -0.5824
H 1.5052 0.3926 -0.4175
H -2.3794 3.0620 -0.9412
C -1.0793 0.8917 -0.5632
H 0.7692 -2.1243 1.1572
H -1.1744 -1.1643 -0.3616
H 0.9992 -0.5334 1.8551
C 0.9562 -0.5420 -0.3046
N -3.0076 2.2954 -0.8023
C 3.9374 -1.6362 1.2126

Structure: C#CCC/C=C/C(N)=O

18
C7H9NO
H 2.0933 -0.8763 3.4208
C -0.4179 1.1783 -3.4145
N 1.8291 -1.2820 2.5420
H 1.0837 -2.1964 0.2758
C -0.5338 1.3623 -2.2284
C -0.6977 1.5497 -0.7874
C 0.9803 -0.5702 1.7473
H -0.6529 -1.5012 -1.1476
H 1.9930 -2.2576 2.3886
C -1.3132 0.3210 -0.0997
H -1.3357 2.4160 -0.6105
H -0.3087 1.0320 -4.4599
C 0.5442 -1.2910 0.5256
H 0.2671 1.7581 -0.3263
H -2.2934 0.1263 -0.5349
H -1.4305 0.5555 0.9543
C -0.4550 -0.8946 -0.2720
O 0.6482 0.5701 2.0269

Structure: C#CCC/C=C\C(N)=O

21
C9H12
H -1.7572 -0.7063 1.4950
H 0.0006 -1.7346 0.0777
H -1.1349 -1.8667 -1.2539
H 2.1297 2.3601 1.0311
H 3.9502 0.1156 -0.0966
C -4.2781 -0.3138 -0.4358
C -0.5287 0.1294 -0.8389
C 0.5960 0.8021 -0.5738
C -0.8603 -1.2591 -0.3893
C 3.1311 0.8104 -0.1973
H 1.7036 -0.6638 0.6104
H -5.1742 0.0747 -0.8508
C 2.4980 1.3452 1.0488
H 0.6848 1.8126 -0.9618
H 2.8841 1.0156 2.0008
C -2.0264 -1.2870 0.6115
H 3.1896 1.4652 -1.0538
H -1.2952 0.6305 -1.4179
C -3.2661 -0.7532 0.0499
C 1.7555 0.3356 0.2055
H -2.2023 -2.3124 0.9392

Structure: C#CCC/C=C\C1CC1